## Heats of reaction (computed, isolated molecules, 298.15 K, ±4 kJ/mol)

reaction	type	reaction enthalpy (kJ/mol)	ΔG (kJ/mol)
O=[N+]([O-])C(Cl)CCc1ccc(C(F)(F)F)cc1 + 3 hydrogen, [H][H] → NC(Cl)CCc1ccc(C(F)(F)F)cc1 + 2 water, O	reduction of the nitro group with hydrogen	-474.8	-461.8
O=[N+]([O-])C(Cl)CCc1ccc(C(F)(F)F)cc1 + chlorine, ClCl → O=[N+]([O-])C(Cl)CCc1ccc(C(F)(F)F)c(Cl)c1 + hydrogen chloride, Cl	chlorination of the aromatic ring	-108.9	-105.0
O=[N+]([O-])CCC(Cl)Oc1ccccc1 + methane, C → CCC[N+](=O)[O-] + ClCOc1ccccc1	exchange of groups with methane	28.1	16.7
O=[N+]([O-])CCC(Cl)Oc1ccccc1 + chlorine, ClCl → O=[N+]([O-])CCC(Cl)Oc1cccc(Cl)c1 + hydrogen chloride, Cl	chlorination of the aromatic ring	-120.3	-116.4